Computed positions (Å) and forces (eV/Å, ±0.009), distorted molecules. Atoms in the order of the SMILES, hydrogens last

COC(=O)N[C@H](CC#N)C(=O)O:

Energy above the relaxed shape: 0.249 eV

atom x y z Fx Fy Fz
C1 -1.851 3.017 0.993 -0.533 0.055 -0.297
O2 -0.683 2.371 0.496 0.069 -0.315 -0.168
C3 -0.876 1.077 0.226 -0.123 -0.948 -0.410
O4 -1.911 0.451 0.373 0.199 0.540 0.193
N5 0.246 0.489 -0.277 -0.497 1.537 0.938
C6 0.248 -0.841 -0.654 -0.630 -2.383 -1.834
C7 0.192 -1.860 0.481 0.553 -0.581 0.687
C8 1.390 -1.802 1.338 3.471 0.559 2.008
N9 2.403 -1.700 1.973 -3.609 -0.418 -2.214
C10 1.469 -1.121 -1.543 -0.359 0.877 0.466
O11 2.266 -0.262 -1.827 -0.082 -0.470 -0.133
O12 1.537 -2.399 -1.935 0.167 0.244 -0.136
H13 -1.566 4.057 1.115 -0.114 -0.072 0.103
H14 -2.685 2.915 0.279 0.424 0.116 0.261
H15 -2.154 2.552 1.925 0.001 0.148 0.142
H16 1.035 1.048 -0.479 0.789 0.436 -0.165
H17 -0.667 -1.084 -1.268 0.773 0.299 0.393
H18 0.126 -2.896 0.101 -0.184 0.618 0.051
H19 -0.668 -1.624 1.094 -0.267 -0.113 0.051
H20 2.327 -2.454 -2.493 -0.052 -0.131 0.064

C=CCC(=C)/C=C\F:

Energy above the relaxed shape: 0.327 eV

atom x y z Fx Fy Fz
C1 -0.590 2.380 1.496 0.122 -0.010 1.237
C2 0.117 1.275 1.364 0.257 -1.588 0.214
C3 0.380 0.573 0.045 1.987 1.337 0.781
C4 -0.174 -0.786 -0.108 0.743 0.303 -0.926
C5 -1.032 -1.272 0.753 -1.788 -2.376 1.280
C6 0.228 -1.587 -1.256 0.925 0.618 -2.422
C7 0.973 -1.210 -2.363 -1.742 -0.774 3.754
F8 1.606 -0.058 -2.408 0.451 0.895 -0.478
H9 -1.014 2.860 0.662 -0.474 0.611 -0.861
H10 -0.760 2.790 2.487 0.005 0.107 -0.268
H11 0.500 0.767 2.276 -0.178 0.405 -0.713
H12 0.076 1.240 -0.758 -0.087 -0.066 -0.222
H13 1.506 0.504 -0.029 -1.014 0.039 -0.139
H14 -1.379 -0.776 1.653 0.148 0.212 -0.287
H15 -1.435 -2.310 0.617 0.425 1.068 0.094
H16 -0.201 -2.573 -1.356 -0.060 -0.099 0.092
H17 1.185 -1.869 -3.147 0.282 -0.681 -1.137